Acidities, computed (gas phase, 298.15 K, ±0.6 kcal/mol)

N#CC(N)(B(O)O)c1cncnc1

{"ion_formed": "N#CC(N)(B([O-])O)c1cncnc1", "atom": "O", "deprotonation_enthalpy_kcal_per_mol": 334.5}

N#CC(O)(NB(O)O)c1cccc(C(Cl)CO)c1

{"ion_formed": "N#CC([O-])(NB(O)O)c1cccc(C(Cl)CO)c1", "atom": "O", "deprotonation_enthalpy_kcal_per_mol": 326.5}
{"ion_formed": "N#CC(O)(NB([O-])O)c1cccc(C(Cl)CO)c1", "atom": "O", "deprotonation_enthalpy_kcal_per_mol": 332.7}
{"ion_formed": "N#CC(O)([N-]B(O)O)c1cccc(C(Cl)CO)c1", "atom": "N", "deprotonation_enthalpy_kcal_per_mol": 348.1}
{"ion_formed": "N#CC(O)(NB(O)O)c1cccc(C(Cl)C[O-])c1", "atom": "O", "deprotonation_enthalpy_kcal_per_mol": 356.7}

N#CC(O)(c1nnon1)C(F)(F)F

{"ion_formed": "N#CC([O-])(c1nnon1)C(F)(F)F", "atom": "O", "deprotonation_enthalpy_kcal_per_mol": 324.3}

N#CC(c1ncco1)C1CCCCN1

{"ion_formed": "N#C[C-](c1ncco1)C1CCCCN1", "atom": "C", "deprotonation_enthalpy_kcal_per_mol": 342.6}
{"ion_formed": "N#CC(c1ncco1)C1CCCC[N-]1", "atom": "N", "deprotonation_enthalpy_kcal_per_mol": 373.8}

N#CC1(B(O)O)CCCCC1C(F)F

{"ion_formed": "N#CC1(B([O-])O)CCCCC1C(F)F", "atom": "O", "deprotonation_enthalpy_kcal_per_mol": 341.9}

N#CC1(B(O)O)CO1

{"ion_formed": "N#CC1(B([O-])O)CO1", "atom": "O", "deprotonation_enthalpy_kcal_per_mol": 337.0}